## Isomers, calculated (gas phase, 298.15 K, ±0.014 eV)

### C14H22FN5OS

isomer: ΔH relative to the lowest isomer listed (eV)
CC[C@]1(Nc2nccnc2NC(C)=O)C[C@@](F)(S)CCCN1: 0.010
CC[C@]1(Nc2nccnc2NC(C)=O)C[C@](F)(S)CCCN1: 0.000

### C4H4ClNO3

N#CCOC(=O)[C@H](O)Cl: 0.000
O=C[C@H](/C=C\Cl)[N+](=O)[O-]: 3.322
O=C=C(CCCl)[N+](=O)[O-]: 3.114
N#C[C@H](O)C(=O)OCCl: 0.117

### C9H11NO3S

CS(=O)(=O)[C@H]1O[C@H]1c1ccc(N)cc1: 0.151
CS(=O)(=O)[C@H]1O[C@@H]1c1ccc(N)cc1: 0.000